Computed isomers of C11H16O2 (isolated molecules, 298.15 K, from a machine-learned potential, ±0.6 kcal/mol)

| isomer | ΔH relative to the lowest isomer listed (kcal/mol) |
| --- | --- |
| C=C[C@@H](CC(C)=O)O/C=C/C(=C)C | 54.6 |
| C=CC/C=C\O[C@@H](C=C)CC(C)=O | 61.0 |
| CC(C)C(O)(O)Cc1ccccc1 | 0.0 |
| COCCOCCc1ccccc1 | 35.5 |
| CO[C@@](C)(O)Cc1ccc(C)cc1 | 9.6 |
| COCC[C@@H](CO)c1ccccc1 | 25.6 |
| C=C[C@@H](OC(=O)CC1CC1)C1CC1 | 58.9 |
| O=C(O)[C@@H]1CCC=C[C@H]1C1CCC1 | 20.6 |
| COC(=O)/C=C/C=C/C=C/C(C)C | 33.1 |
| Cc1ccc(COCCCO)cc1 | 22.0 |
| C=CCCC(=O)O[C@@H](C=C)C(=C)C | 44.5 |
| O[C@@H](c1ccoc1)C1CCCCC1 | 22.9 |